Geometry, calculated (isolated molecules, Å, at the energy minimum):

24
C9H12N2O
H 1.4328 -0.5540 4.3260
H -0.1485 1.6660 0.7097
H 0.7255 -0.9808 -1.1140
C -0.7024 0.9880 -1.2446
C 0.1769 1.8151 -1.9362
H 1.6289 -2.3075 4.4126
C -0.5821 0.7855 0.2348
O 0.3261 -0.5021 1.9527
C -1.6768 0.3296 -1.9889
H -2.3876 -0.3286 -1.5076
H 0.7155 2.5913 -3.8662
H 0.0116 -1.6031 4.3141
C 0.2749 -0.4016 0.6136
H -1.5644 0.6381 0.6850
H 2.1317 -1.4868 2.0986
H 0.7129 -2.5237 2.0863
C -1.7315 0.5293 -3.3629
C 0.0424 1.9495 -3.3128
H 0.9568 2.3513 -1.4127
C 1.1123 -1.5855 2.4689
H -2.4859 0.0294 -3.9563
N 0.8836 -1.2187 -0.1400
C 1.0398 -1.5049 3.9720
N -0.8926 1.3242 -4.0319

Structure: CCOC(=N)Cc1ccncc1

26
C7H14N2O3
H -1.6327 1.0636 0.9567
O -1.4004 -2.0541 -4.3556
H 1.0815 1.7227 0.7527
H -0.1701 0.8894 4.2499
H -0.2071 0.0963 -3.8855
H -0.9263 0.1418 -2.2770
C 0.9559 0.6951 1.1220
C -1.1943 1.3837 1.9002
N -0.2307 -1.1599 -0.0098
C 0.5875 -0.1880 -0.0431
H 0.9018 2.0517 3.4492
H -0.5912 -1.2343 0.9395
O -1.2827 -2.5175 -2.1884
C 0.5717 1.0032 3.4621
N -0.0091 0.5903 2.1946
C 1.0571 -0.6778 -2.2930
C -1.0471 -1.7424 -3.2495
C -0.3075 -0.4492 -2.9526
H -1.9315 1.2398 2.6872
H 1.4255 0.3715 3.6986
H 1.1858 -1.7147 -1.9869
H -0.9613 2.4560 1.8305
H 1.8629 -0.4035 -2.9651
O 1.2572 0.1622 -1.1440
H -0.9273 -2.0903 -1.3724
H 1.9325 0.3643 1.4795

Structure: CN(C)CC(=N)OCCC(=O)O

25
C6H14N2O2S
O 0.7312 -1.1183 -0.1447
H 3.3442 -2.7553 1.2313
H -0.5316 3.5606 0.0926
C -1.0709 3.2129 -0.7864
H 0.4182 0.9109 -1.4941
H 0.5694 1.5773 0.1287
S 1.1892 -2.4121 2.1685
C 2.8943 -1.9631 1.8275
O 1.1898 -3.8454 2.5497
H -2.0140 3.7523 -0.8466
C -0.1087 1.0403 -0.5374
C -0.3496 -0.3194 0.0676
N -1.3609 -0.7172 0.7061
C 0.6652 -2.4109 0.4218
H -0.4786 3.4556 -1.6809
H -0.3467 -2.8076 0.4146
H -1.5646 1.4834 -2.7599
C -2.1058 1.3255 -1.8154
H 2.9133 -1.0108 1.3001
H -2.0306 0.0484 0.7434
H 3.4033 -1.8761 2.7837
H -2.3225 0.2639 -1.7141
H -3.0490 1.8658 -1.8628
H 1.3545 -3.0503 -0.1251
N -1.3393 1.7897 -0.6682

Structure: CN(C)CC(=N)OC[S@](C)=O

27
C7H16N2O2
H 1.2647 2.3500 -2.0941
H 1.2113 -2.2173 0.7798
N -0.8515 -2.1723 0.6785
H -1.2033 -0.8738 2.3333
H 2.6997 2.0781 -0.1347
O -1.2680 1.9532 0.0826
C -0.6242 1.9517 -1.1790
C -1.9676 -1.7136 -0.1311
C 0.8108 2.4537 -1.1058
H 0.8057 3.5153 -0.8565
H -1.7720 -1.9427 -1.1774
H -2.1559 -0.6374 -0.0375
H 0.5287 -1.9959 -0.8468
H -1.2064 2.6075 -1.8239
H -0.8966 1.2128 0.5723
C 1.6564 0.2342 -0.2204
C 0.4096 -1.7569 0.2069
C -1.0634 -1.9350 2.0948
H -0.2074 -2.3048 2.6566
C 1.6707 1.7293 -0.0624
H 3.2572 0.0693 -1.1804
H 1.3074 1.9739 0.9355
N 2.5041 -0.5033 -0.8143
H -0.6496 0.9494 -1.6174
O 0.5584 -0.3046 0.3495
H -2.8687 -2.2438 0.1727
H -1.9501 -2.4768 2.4193

Structure: CN(C)COC(=N)CCCO

28
C7H17N3O
H -0.5071 1.2912 -3.4942
H -1.6660 -2.2489 3.0797
H -2.9574 -0.4898 1.8731
O 0.4989 0.1629 -0.6842
C 0.2361 0.4920 0.5891
H -2.1995 1.1000 1.6380
H -1.5235 -1.0962 4.4190
C -2.2803 0.2546 2.3185
H 1.9215 -1.2878 -2.4266
H 0.4545 2.0632 -1.5002
C 1.1271 1.2086 -1.4820
H -0.3587 -0.4437 -3.1509
H -2.7169 0.6039 3.2523
H 2.6179 -0.5353 -3.8738
H 0.2028 1.6403 2.0385
N 1.3765 0.7388 -2.7917
H -0.0672 -1.8066 3.7171
H 0.4261 0.2556 -4.5791
C -1.0615 -1.4264 3.4906
H 2.0555 1.4890 -0.9890
H -0.9964 -1.2481 0.6693
H 0.5155 -1.3593 1.5649
N 0.4696 1.6472 1.0560
H 3.2191 -0.0875 -2.2742
C 0.1671 0.4374 -3.5373
C 2.3284 -0.3573 -2.8394
N -0.9611 -0.3020 2.5770
C -0.3211 -0.6957 1.3393

Structure: CN(C)COC(=N)CN(C)C

21
C5H12N2OS
H 0.9613 2.6035 0.7598
S -1.3657 -3.4624 2.1742
H 0.3250 3.5103 -0.6160
H -0.8730 -2.8942 3.2801
N 0.8204 1.5303 -1.0214
H -1.9497 -2.2179 0.2711
C 1.0884 0.2938 -0.3968
H -1.0316 1.1437 -2.0005
C -0.0099 -1.4774 0.7299
C 0.3142 2.5444 -0.1138
C 0.0075 1.4162 -2.2191
H 1.7541 0.4251 0.4530
H 0.9958 -2.9092 1.3777
N 1.1206 -2.0268 0.8881
H -1.9001 -1.1672 1.6680
H -0.7088 2.3386 0.2219
H 0.4343 0.6604 -2.8760
O -0.1507 -0.3004 0.1022
H 0.0106 2.3700 -2.7441
H 1.5294 -0.4088 -1.1002
C -1.3722 -1.9718 1.1619

Structure: CN(C)COC(=N)CS